# Bond strengths, computed (isolated molecules, 298.15 K, from a machine-learned potential, ±0.02 eV)

## NC(=O)c1cncc(C=O)c1

| bond | radicals formed | bond dissociation enthalpy (eV) |
| --- | --- | --- |
| C-N | amino radical ([NH2]) + O=[C]c1cncc(C=O)c1 | 4.305 |
| C-C | N[C]=O + O=Cc1c[c]cnc1 | 4.342 |
| C-C | NC(=O)c1c[c]cnc1 + formyl radical ([CH]=O) | 4.254 |
| N-H | [NH]C(=O)c1cncc(C=O)c1 + hydrogen atom ([H]) | 4.834 |
| C-H | NC(=O)c1[c]ncc(C=O)c1 + hydrogen atom ([H]) | 4.566 |
| C-H | NC(=O)c1cn[c]c(C=O)c1 + hydrogen atom ([H]) | 4.668 |
| C-H | NC(=O)c1cncc([C]=O)c1 + hydrogen atom ([H]) | 3.963 |
| C-H | NC(=O)c1[c]c(C=O)cnc1 + hydrogen atom ([H]) | 4.873 |

## NC(=O)c1cncc(CO)c1

| bond | radicals formed | bond dissociation enthalpy (eV) |
| --- | --- | --- |
| C-N | amino radical ([NH2]) + O=[C]c1cncc(CO)c1 | 4.280 |
| C-C | N[C]=O + OCc1c[c]cnc1 | 4.345 |
| C-C | NC(=O)c1c[c]cnc1 + [CH2]O | 4.313 |
| C-O | [CH2]c1cncc(C(N)=O)c1 + hydroxyl radical ([OH]) | 3.521 |
| N-H | [NH]C(=O)c1cncc(CO)c1 + hydrogen atom ([H]) | 4.820 |
| C-H | NC(=O)c1[c]ncc(CO)c1 + hydrogen atom ([H]) | 4.550 |
| C-H | NC(=O)c1cn[c]c(CO)c1 + hydrogen atom ([H]) | 4.642 |
| C-H | NC(=O)c1cncc([CH]O)c1 + hydrogen atom ([H]) | 3.592 |
| O-H | NC(=O)c1cncc(C[O])c1 + hydrogen atom ([H]) | 4.570 |
| C-H | NC(=O)c1[c]c(CO)cnc1 + hydrogen atom ([H]) | 4.816 |

## NC(=O)c1cncc(Cc2ccccc2)c1

| bond | radicals formed | bond dissociation enthalpy (eV) |
| --- | --- | --- |
| C-N | amino radical ([NH2]) + O=[C]c1cncc(Cc2ccccc2)c1 | 4.279 |
| C-C | N[C]=O + [c]1cncc(Cc2ccccc2)c1 | 4.357 |
| C-C | NC(=O)c1c[c]cnc1 + benzyl radical ([CH2]c1ccccc1) | 3.975 |
| C-C | [CH2]c1cncc(C(N)=O)c1 + phenyl radical ([c]1ccccc1) | 3.948 |
| N-H | [NH]C(=O)c1cncc(Cc2ccccc2)c1 + hydrogen atom ([H]) | 4.815 |
| C-H | NC(=O)c1[c]ncc(Cc2ccccc2)c1 + hydrogen atom ([H]) | 4.543 |
| C-H | NC(=O)c1cn[c]c(Cc2ccccc2)c1 + hydrogen atom ([H]) | 4.662 |
| C-H | NC(=O)c1cncc([CH]c2ccccc2)c1 + hydrogen atom ([H]) | 3.621 |
| C-H | NC(=O)c1cncc(Cc2[c]cccc2)c1 + hydrogen atom ([H]) | 4.889 |
| C-H | NC(=O)c1cncc(Cc2c[c]ccc2)c1 + hydrogen atom ([H]) | 4.886 |
| C-H | NC(=O)c1cncc(Cc2cc[c]cc2)c1 + hydrogen atom ([H]) | 4.899 |
| C-H | NC(=O)c1[c]c(Cc2ccccc2)cnc1 + hydrogen atom ([H]) | 4.807 |